Electron affinities of radicals (calculated, gas phase, 298.15 K, from a machine-learned potential, ±0.02 eV)

| radical | anion | electron affinity (eV) |
| --- | --- | --- |
| [O]N=Cc1ccncn1 | [O-]N=Cc1ccncn1 | 2.398 |